Torsional energies, computed (isolated molecules, the rest relaxed at each angle, atoms numbered as in the SMILES, hydrogens last, from a machine-learned potential, ±0.1 kcal/mol)

O=C1OC[C@@H](c2ccccc2)[C@@H]1[SiH3]

C4-C5-C6-C7 angle (degrees): energy (kcal/mol)
- -150: 1.0
- -120: 0.0
- -90: 0.7
- -60: 1.1
- -30: 1.9
- 0: 2.6
- 30: 1.2
- 60: 0.0
- 90: 0.7
- 120: 1.1
- 150: 1.8
- 180: 2.6

N=Cc1ccc(N)cc1

N1-C2-C3-C4 angle (degrees): energy (kcal/mol)
- -150: 0.6
- -120: 3.0
- -90: 4.9
- -60: 3.1
- -30: 0.6
- 0: 0.0
- 30: 0.6
- 60: 3.1
- 90: 4.9
- 120: 3.0
- 150: 0.6
- 180: 0.0

C=CCc1cccc(C)c1

C1-C2-C3-C4 angle (degrees): energy (kcal/mol)
- -150: 1.2
- -120: 0.1
- -90: 1.4
- -60: 2.7
- -30: 1.1
- 0: 0.0
- 30: 1.1
- 60: 2.7
- 90: 1.4
- 120: 0.1
- 150: 1.2
- 180: 2.4

C=C[C@@H]1C(=O)N[C@@H]1C(F)(F)F

N6-C7-C8-F9 angle (degrees): energy (kcal/mol)
- -150: 1.4
- -120: 5.1
- -90: 3.4
- -60: 0.2
- -30: 1.2
- 0: 4.9
- 30: 3.5
- 60: 0.2
- 90: 1.2
- 120: 5.0
- 150: 3.2
- 180: 0.1